Electron affinities of radicals (computed, gas phase, 298.15 K, machine-learned potential, ±0.02 eV):

| radical | anion | electron affinity (eV) |
| --- | --- | --- |
| COC1CCCC1C=N[O] | COC1CCCC1C=N[O-] | 1.597 |